Conformers, computed (isolated molecules, atoms numbered as in the SMILES, hydrogens last, ±0.004 eV):

FC(F)(F)OCO[SiH2]c1ccc(C(F)(F)F)cc1:

conformer,shape,ΔE (eV)
1,F1-C2-O5-C6 180°; C2-O5-C6-O7 84°; O5-C6-O7-Si8 52°; C6-O7-Si8-C9 43°; O7-Si8-C9-C10 90°,0.000
2,F1-C2-O5-C6 177°; C2-O5-C6-O7 -87°; O5-C6-O7-Si8 -54°; C6-O7-Si8-C9 87°; O7-Si8-C9-C10 89°,0.001
3,F1-C2-O5-C6 -63°; C2-O5-C6-O7 -86°; O5-C6-O7-Si8 -56°; C6-O7-Si8-C9 85°; O7-Si8-C9-C10 90°,0.003
4,F1-C2-O5-C6 -178°; C2-O5-C6-O7 -80°; O5-C6-O7-Si8 -67°; C6-O7-Si8-C9 169°; O7-Si8-C9-C10 135°,0.058
5,F1-C2-O5-C6 59°; C2-O5-C6-O7 -89°; O5-C6-O7-Si8 157°; C6-O7-Si8-C9 -48°; O7-Si8-C9-C10 -55°,0.071

O=C(O)[C@@H](F)Nc1cccs1:

conformer,shape,ΔE (eV)
1,O1-C2-O3-H12 2°; O1-C2-C4-F5 -97°; C2-C4-N6-C7 175°; C4-N6-C7-C8 15°,0.000
2,O1-C2-O3-H12 2°; O1-C2-C4-F5 -95°; C2-C4-N6-C7 177°; C4-N6-C7-C8 157°,0.051
3,O1-C2-O3-H12 172°; O1-C2-C4-F5 -154°; C2-C4-N6-C7 156°; C4-N6-C7-C8 32°,0.090
4,O1-C2-O3-H12 0°; O1-C2-C4-F5 111°; C2-C4-N6-C7 171°; C4-N6-C7-C8 145°,0.090
5,O1-C2-O3-H12 172°; O1-C2-C4-F5 -156°; C2-C4-N6-C7 151°; C4-N6-C7-C8 -138°,0.106

C[C@@H]1C[C@@H](F)C[C@@H](S(C)(=O)=O)C1:

conformer,shape,ΔE (eV)
1,C6-C7-S8-C9 -61°; C1 on C2 axial; F5 on C4 equatorial; S8 on C7 equatorial,0.000
2,C6-C7-S8-C9 63°; C1 on C2 axial; F5 on C4 equatorial; S8 on C7 equatorial,0.012
3,C6-C7-S8-C9 -179°,0.156
4,C6-C7-S8-C9 -57°,0.158
5,C6-C7-S8-C9 -65°,0.172

C[C@@H]1C[C@H](F)C[C@H](S(C)(=O)=O)C1:

conformer,shape,ΔE (eV)
1,C6-C7-S8-C9 61°; C1 on C2 equatorial; F5 on C4 equatorial; S8 on C7 equatorial,0.000
2,C6-C7-S8-C9 -63°; C1 on C2 equatorial; F5 on C4 equatorial; S8 on C7 equatorial,0.011
3,C6-C7-S8-C9 176°; C1 on C2 equatorial; F5 on C4 equatorial; S8 on C7 equatorial,0.011
4,C6-C7-S8-C9 -66°,0.197
5,C6-C7-S8-C9 59°,0.252

CC#C[C@@H](F)Cc1ccco1:

conformer,shape,ΔE (eV)
1,C3-C4-C6-C7 63°; C4-C6-C7-C8 -110°,0.000
2,C3-C4-C6-C7 64°; C4-C6-C7-C8 -110°,0.000
3,C3-C4-C6-C7 177°; C4-C6-C7-C8 110°,0.009
4,C3-C4-C6-C7 65°; C4-C6-C7-C8 93°,0.036
5,C3-C4-C6-C7 -54°; C4-C6-C7-C8 -75°,0.042

CC(=O)Cc1cccnc1CC#N:

conformer,shape,ΔE (eV)
1,C1-C2-C4-C5 171°; C2-C4-C5-C6 123°; N9-C10-C11-C12 139°,0.000
2,C1-C2-C4-C5 -160°; C2-C4-C5-C6 -74°; N9-C10-C11-C12 125°,0.043
3,C1-C2-C4-C5 -85°; C2-C4-C5-C6 97°; N9-C10-C11-C12 109°,0.053
4,C1-C2-C4-C5 -82°; C2-C4-C5-C6 -62°; N9-C10-C11-C12 -116°,0.106